Electron affinities of radicals, computed (gas phase, 298.15 K, from a machine-learned potential, ±2 kJ/mol):

radical	anion	electron affinity (kJ/mol)
[CH2]S(=O)(=O)COC(=O)OCCO	[CH2-]S(=O)(=O)COC(=O)OCCO	282
CS(=O)(=O)[CH]OC(=O)OCCO	CS(=O)(=O)[CH-]OC(=O)OCCO	252
CS(=O)(=O)COC(=O)OCC[O]	CS(=O)(=O)COC(=O)OCC[O-]	248
[CH2]C(=O)NC=NOC(C)=O	[CH2-]C(=O)NC=NOC(C)=O	242
CC(=O)[N]C=NOC(C)=O	CC(=O)[N-]C=NOC(C)=O	323
[CH2]C(=O)ON=CNC(C)=O	[CH2-]C(=O)ON=CNC(C)=O	209
[C]#CC1C=CCCC1B(O)O	[C-]#CC1C=CCCC1B(O)O	339
C#CC1C=CCCC1B([O])O	C#CC1C=CCCC1B([O-])O	295
[CH2]C(=O)c1ccc(C(C)=O)s1	[CH2-]C(=O)c1ccc(C(C)=O)s1	238
[O]P(=O)(O)Oc1ccc(C(F)(F)F)o1	O=P([O-])(O)Oc1ccc(C(F)(F)F)o1	422
COC1=CC(SC)=N[N]1	COc1cc(SC)n[n-]1	245
[CH2]S(=O)(=O)c1nc2ccc(CO)cc2[nH]1	[CH2-]S(=O)(=O)c1nc2ccc(CO)cc2[nH]1	277
CS(=O)(=O)c1nc2ccc(C[O])cc2[nH]1	CS(=O)(=O)c1nc2ccc(C[O-])cc2[nH]1	244
CS(=O)(=O)C1=Nc2ccc(CO)cc2[N]1	CS(=O)(=O)c1nc2ccc(CO)cc2[n-]1	386